# Calculated conformers (gas phase, atoms numbered as in the SMILES, hydrogens last, ±0.004 eV)

## N#C[C@H]1CC[C@H](NO)[C@@H]2[C@@H]1[C@@H](S)CN2CNc1cc[nH]c1

{"conformer": "1", "shape": "C5-C6-N7-O8 -75°; C6-N7-O8-H29 125°; C10-C11-S12-H33 80°; C13-N14-C15-N16 70°; N14-C15-N16-C17 -143°; C2 on C3 equatorial; N7 on C6 equatorial; N14 on C9 equatorial; C11 on C10 equatorial", "delta_e_ev": 0.000}
{"conformer": "2", "shape": "C5-C6-N7-O8 60°; C6-N7-O8-H29 123°; C10-C11-S12-H33 83°; C13-N14-C15-N16 65°; N14-C15-N16-C17 -133°; C2 on C3 equatorial; N7 on C6 equatorial; N14 on C9 equatorial; C11 on C10 equatorial", "delta_e_ev": 0.122}
{"conformer": "3", "shape": "C5-C6-N7-O8 76°; C6-N7-O8-H29 -127°; C10-C11-S12-H33 -76°; C13-N14-C15-N16 73°; N14-C15-N16-C17 80°; C2 on C3 equatorial; N7 on C6 equatorial; N14 on C9 equatorial; C11 on C10 equatorial", "delta_e_ev": 0.170}
{"conformer": "4", "shape": "C5-C6-N7-O8 -70°; C6-N7-O8-H29 127°; C10-C11-S12-H33 70°; C13-N14-C15-N16 160°; N14-C15-N16-C17 -77°; C2 on C3 equatorial; N7 on C6 equatorial; N14 on C9 equatorial; C11 on C10 equatorial", "delta_e_ev": 0.176}
{"conformer": "5", "shape": "C5-C6-N7-O8 -57°; C6-N7-O8-H29 -119°; C10-C11-S12-H33 73°; C13-N14-C15-N16 -66°; N14-C15-N16-C17 -152°; C2 on C3 equatorial; N7 on C6 equatorial; N14 on C9 equatorial; C11 on C10 equatorial", "delta_e_ev": 0.255}

## CS[C@H]1CC[C@H]1S(C)(=O)=O

{"conformer": "1", "shape": "C1-S2-C3-C4 178°; C5-C6-S7-C8 53°", "delta_e_ev": 0.000}
{"conformer": "2", "shape": "C1-S2-C3-C4 177°; C5-C6-S7-C8 -73°", "delta_e_ev": 0.038}
{"conformer": "3", "shape": "C1-S2-C3-C4 -39°; C5-C6-S7-C8 164°", "delta_e_ev": 0.046}
{"conformer": "4", "shape": "C1-S2-C3-C4 79°; C5-C6-S7-C8 166°", "delta_e_ev": 0.066}
{"conformer": "5", "shape": "C1-S2-C3-C4 65°; C5-C6-S7-C8 50°", "delta_e_ev": 0.097}

## CCN(C)c1cccc(SC)c1[C@H](O)Cl

{"conformer": "1", "shape": "C1-C2-N3-C4 -175°; C2-N3-C5-C6 46°; C8-C9-S10-C11 84°; C9-C12-C13-O14 -146°; C12-C13-O14-H31 -39°", "delta_e_ev": 0.000}
{"conformer": "2", "shape": "C1-C2-N3-C4 71°; C2-N3-C5-C6 -84°; C8-C9-S10-C11 88°; C9-C12-C13-O14 -144°; C12-C13-O14-H31 -39°", "delta_e_ev": 0.015}
{"conformer": "3", "shape": "C1-C2-N3-C4 -73°; C2-N3-C5-C6 47°; C8-C9-S10-C11 88°; C9-C12-C13-O14 -145°; C12-C13-O14-H31 -40°", "delta_e_ev": 0.033}
{"conformer": "4", "shape": "C1-C2-N3-C4 175°; C2-N3-C5-C6 -58°; C8-C9-S10-C11 81°; C9-C12-C13-O14 -152°; C12-C13-O14-H31 -38°", "delta_e_ev": 0.049}
{"conformer": "5", "shape": "C1-C2-N3-C4 72°; C2-N3-C5-C6 -84°; C8-C9-S10-C11 -82°; C9-C12-C13-O14 -144°; C12-C13-O14-H31 -40°", "delta_e_ev": 0.057}

## CP(C)/C=C\c1ccc(N)cc1

{"conformer": "1", "shape": "C1-P2-C4-C5 162°; C4-C5-C6-C7 -156°; C8-C9-N10-H23 -157°", "delta_e_ev": 0.000}
{"conformer": "2", "shape": "C1-P2-C4-C5 -62°; C4-C5-C6-C7 157°; C8-C9-N10-H23 -157°", "delta_e_ev": 0.002}
{"conformer": "3", "shape": "C1-P2-C4-C5 3°; C4-C5-C6-C7 58°; C8-C9-N10-H23 26°", "delta_e_ev": 0.211}

## C=C[C@H](OC(=O)CS(C)(=O)=O)C(C)=O

{"conformer": "1", "shape": "C1-C2-C3-O4 -130°; C2-C3-O4-C5 180°; C3-O4-C5-O6 -4°; O4-C5-C7-S8 -74°; C5-C7-S8-C9 -50°", "delta_e_ev": 0.000}
{"conformer": "2", "shape": "C1-C2-C3-O4 -127°; C2-C3-O4-C5 175°; C3-O4-C5-O6 -1°; O4-C5-C7-S8 64°; C5-C7-S8-C9 -80°", "delta_e_ev": 0.026}
{"conformer": "3", "shape": "C1-C2-C3-O4 109°; C2-C3-O4-C5 169°; C3-O4-C5-O6 -1°; O4-C5-C7-S8 109°; C5-C7-S8-C9 71°", "delta_e_ev": 0.036}
{"conformer": "4", "shape": "C1-C2-C3-O4 -15°; C2-C3-O4-C5 136°; C3-O4-C5-O6 5°; O4-C5-C7-S8 98°; C5-C7-S8-C9 69°", "delta_e_ev": 0.037}
{"conformer": "5", "shape": "C1-C2-C3-O4 -129°; C2-C3-O4-C5 177°; C3-O4-C5-O6 -7°; O4-C5-C7-S8 -159°; C5-C7-S8-C9 49°", "delta_e_ev": 0.068}

## CNCOc1cc(/N=C/n2cnnn2)cc([C@H](/C=N/O)CS)c1

{"conformer": "1", "shape": "C1-N2-C3-O4 -62°; N2-C3-O4-C5 176°; C3-O4-C5-C6 1°; C6-C7-N8-C9 -138°; N8-C9-N10-C11 3°", "delta_e_ev": 0.000}
{"conformer": "2", "shape": "C1-N2-C3-O4 62°; N2-C3-O4-C5 177°; C3-O4-C5-C6 -176°; C6-C7-N8-C9 -41°; N8-C9-N10-C11 -2°", "delta_e_ev": 0.047}
{"conformer": "3", "shape": "C1-N2-C3-O4 62°; N2-C3-O4-C5 -179°; C3-O4-C5-C6 -178°; C6-C7-N8-C9 -139°; N8-C9-N10-C11 1°", "delta_e_ev": 0.054}
{"conformer": "4", "shape": "C1-N2-C3-O4 -56°; N2-C3-O4-C5 -68°; C3-O4-C5-C6 -13°; C6-C7-N8-C9 -140°; N8-C9-N10-C11 1°", "delta_e_ev": 0.067}
{"conformer": "5", "shape": "C1-N2-C3-O4 -72°; N2-C3-O4-C5 -74°; C3-O4-C5-C6 -173°; C6-C7-N8-C9 43°; N8-C9-N10-C11 3°", "delta_e_ev": 0.165}